# Computed bond lengths and angles of CC(=O)C/C=C/C=C/C=C/S(C)(=O)=O (isolated molecules, atoms numbered as in the SMILES, hydrogens last)

bond: length (Å)
C1-C2: 1.506
C2=O3: 1.209
C2-C4: 1.520
C4-C5: 1.490
C5=C6: 1.340
C6-C7: 1.446
C7=C8: 1.348
C8-C9: 1.444
C9=C10: 1.340
C10-S11: 1.748
S11-C12: 1.767
S11=O13: 1.434
S11=O14: 1.434

angle: value (degrees)
C1-C2-O3: 122.2
C1-C2-C4: 115.9
O3-C2-C4: 121.9
C2-C4-C5: 113.5
C4-C5-C6: 123.8
C5-C6-C7: 123.1
C6-C7-C8: 123.8
C7-C8-C9: 122.4
C8-C9-C10: 123.9
C9-C10-S11: 120.4
C10-S11-C12: 103.5
C10-S11-O13: 108.5
C10-S11-O14: 107.8
C12-S11-O13: 107.8